Molecules relaxed and distorted, calculated positions (Å). Atoms in the order of the SMILES, hydrogens last

**CN(C)[C@H]1O[C@H]1CN**

Relaxed:
atom	x (Å)	y (Å)	z (Å)
C1	-1.711	0.838	1.488
N2	-0.612	0.779	0.536
C3	0.136	2.024	0.515
C4	0.258	-0.299	0.863
O5	-0.205	-1.595	0.531
C6	0.924	-1.065	-0.191
C7	0.690	-0.816	-1.655
N8	0.523	-2.034	-2.440
H9	-1.364	1.046	2.512
H10	-2.240	-0.111	1.483
H11	-2.401	1.626	1.192
H12	-0.530	2.838	0.237
H13	0.585	2.264	1.490
H14	0.933	1.960	-0.226
H15	0.725	-0.248	1.853
H16	1.858	-1.561	0.063
H17	1.534	-0.255	-2.061
H18	-0.203	-0.204	-1.763
H19	1.347	-2.617	-2.370
H20	-0.244	-2.572	-2.055

6.093 eV higher:
atom	x (Å)	y (Å)	z (Å)
C1	-1.732	0.999	1.385
N2	-0.716	0.817	0.681
C3	0.115	2.040	0.564
C4	0.309	-0.333	0.867
O5	-0.421	-1.387	0.536
C6	0.995	-1.099	0.003
C7	0.604	-0.722	-1.760
N8	0.572	-1.959	-2.583
H9	-1.332	1.070	2.456
H10	-2.137	0.054	1.356
H11	-2.451	1.794	1.152
H12	-0.595	2.804	0.389
H13	0.678	2.223	1.402
H14	1.003	2.077	-0.165
H15	0.655	-0.192	2.013
H16	1.863	-1.569	-0.029
H17	1.431	-0.109	-2.018
H18	-0.157	0.080	-1.842
H19	1.232	-2.556	-2.484
H20	-0.080	-2.530	-2.076

**C=C(C)c1ccc(C(C)C)cc1**

6.003 eV higher:
atom	x (Å)	y (Å)	z (Å)
C1	-3.560	1.663	0.451
C2	-2.711	1.093	1.326
C3	-2.784	0.997	2.778
C4	-1.331	0.653	0.462
C5	-0.864	1.467	-0.475
C6	0.219	1.009	-1.187
C7	0.959	-0.223	-0.693
C8	2.236	-0.720	-1.568
C9	1.965	-2.098	-2.035
C10	3.305	-0.539	-0.610
C11	0.618	-0.772	0.454
C12	-0.575	-0.413	1.167
H13	-3.685	1.722	-0.433
H14	-4.561	1.934	1.000
H15	-2.633	-0.121	3.048
H16	-1.943	1.355	3.252
H17	-3.636	1.440	3.070
H18	-1.566	2.118	-1.027
H19	0.635	1.388	-2.080
H20	2.430	-0.001	-2.244
H21	1.860	-2.838	-1.110
H22	2.771	-2.509	-2.473
H23	1.047	-2.237	-2.726
H24	3.704	0.426	-0.170
H25	3.225	-1.238	0.392
H26	4.439	-1.002	-1.194
H27	1.093	-1.649	0.912
H28	-0.996	-0.828	1.963

Relaxed:
atom	x (Å)	y (Å)	z (Å)
C1	-3.648	1.625	0.544
C2	-2.625	1.119	1.243
C3	-2.710	0.965	2.735
C4	-1.378	0.680	0.575
C5	-0.932	1.291	-0.600
C6	0.219	0.853	-1.242
C7	0.974	-0.204	-0.737
C8	2.211	-0.687	-1.455
C9	2.019	-2.110	-1.976
C10	3.453	-0.600	-0.570
C11	0.542	-0.800	0.447
C12	-0.606	-0.363	1.096
H13	-3.620	1.698	-0.534
H14	-4.548	1.960	1.041
H15	-2.709	-0.087	3.024
H16	-1.856	1.435	3.226
H17	-3.625	1.414	3.113
H18	-1.481	2.130	-1.004
H19	0.543	1.350	-2.149
H20	2.361	-0.028	-2.315
H21	1.859	-2.802	-1.149
H22	2.901	-2.442	-2.525
H23	1.156	-2.173	-2.638
H24	3.603	0.414	-0.201
H25	3.360	-1.261	0.293
H26	4.340	-0.901	-1.127
H27	1.106	-1.620	0.876
H28	-0.910	-0.854	2.010